Computed enthalpies of isomers of C9H19NS (isolated molecules, 298.15 K, ±0.9 kJ/mol)

isomer,ΔH relative to the lowest isomer listed (kJ/mol)
CS[C@@H]1CNCCC[C@H](C)C1,2.7
CS[C@@H]1CNCCC[C@@H](C)C1,0.0